Computed electron affinities of radicals (gas phase, 298.15 K, machine-learned potential, ±2 kJ/mol):

radical	anion	electron affinity (kJ/mol)
CC(=O)O[CH]C(=O)NCS	CC(=O)O[CH-]C(=O)NCS	181
C#Cc1ccncc1[NH]	C#Cc1ccncc1[NH-]	212
[CH2]C(=O)OCC(=O)NCS	[CH2-]C(=O)OCC(=O)NCS	242
CC(=O)OCC(=O)NC[S]	CC(=O)OCC(=O)NC[S-]	258
CCOc1nnsc1[S]	CCOc1nnsc1[S-]	270
O=C([CH]C(O)S)Cc1ccncc1	O=C([CH-]C(O)S)Cc1ccncc1	282
O=C(Cc1ccncc1)CC(O)[S]	O=C(Cc1ccncc1)CC(O)[S-]	292
O=C([CH]c1ccncc1)CC(O)S	O=C([CH-]c1ccncc1)CC(O)S	299
CC(=O)OCC(=O)[N]CS	CC(=O)OCC(=O)[N-]CS	314
[O]C(S)CC(=O)Cc1ccncc1	O=C(Cc1ccncc1)CC([O-])S	317
[C]#Cc1ccncc1N	[C-]#Cc1ccncc1N	333
[O]C(=O)c1cnc(O)cn1	O=C([O-])c1cnc(O)cn1	362
[O]c1cnc(C(=O)O)cn1	O=C(O)c1cnc([O-])cn1	372